Distorted molecules: computed positions (Å), displacements from the relaxed shape (Å), forces (eV/Å, ±0.009) and work on the way back, half of force times distance (eV); atoms in the order of the SMILES, hydrogens last

COC/N=C\Cl:

atom  x (Å)   y (Å)   z (Å)   dx (Å)  dy (Å)  dz (Å)  Fx (eV/Å)  Fy (eV/Å)  Fz (eV/Å)  work (eV)
C1    1.336   -0.259  1.428   0.000   0.000   0.000   -0.321     0.168      -0.249     0.000
O2    1.458   -0.162  0.022   0.000   0.000   0.000   0.064      0.166      -0.983     0.000
C3    0.330   0.361   -0.658  0.019   0.012   -0.084  -1.221     -0.554     6.185      0.275
N4    -0.804  -0.569  -0.441  0.000   0.000   0.000   0.564      0.350      -0.659     0.000
C5    -1.882  -0.349  -1.031  0.000   0.000   0.000   -0.156     -0.027     -0.051     0.000
Cl6   -2.211  1.041   -2.060  0.000   0.000   0.000   -0.005     -0.026     -0.058     0.000
H7    1.137   0.723   1.867   0.000   0.000   0.000   -0.008     0.003      0.013      0.000
H8    2.283   -0.635  1.801   0.000   0.000   0.000   0.014      0.009      -0.052     0.000
H9    0.535   -0.944  1.705   0.000   0.000   0.000   -0.022     -0.009     0.016      0.000
H10   0.546   0.504   -1.627  0.000   0.000   0.000   0.858      0.380      -3.412     0.000
H11   0.027   1.309   -0.125  0.000   0.000   0.000   0.271      -0.511     -0.825     0.000
H12   -2.735  -1.009  -0.965  0.000   0.000   0.000   -0.039     0.048      0.075      0.000

Sum of the work: 0.275 eV. Energy above the relaxed shape: 0.259 eV

C#CC[C@H]1CC[C@H](C2CCC2)C1=O:

atom  x (Å)   y (Å)   z (Å)   dx (Å)  dy (Å)  dz (Å)  Fx (eV/Å)  Fy (eV/Å)  Fz (eV/Å)  work (eV)
C1    -1.456  -3.008  -2.466  0.000   0.000   0.000   -0.011     0.027      0.003      0.000
C2    -1.989  -1.943  -2.278  0.000   0.000   0.000   0.011      -0.019     -0.005     0.000
C3    -2.608  -0.644  -2.012  0.000   0.000   0.000   0.000      -0.027     0.009      0.000
C4    -2.035  0.022   -0.762  0.000   0.000   0.000   0.001      0.018      0.014      0.000
C5    -2.081  -0.774  0.541   0.000   0.000   0.000   -0.015     -0.010     -0.006     0.000
C6    -0.930  -0.189  1.368   0.000   0.000   0.000   0.008      0.019      -0.005     0.000
C7    0.192   0.021   0.349   0.000   0.000   0.000   -0.054     0.013      -0.185     0.000
C8    1.256   1.023   0.726   0.000   0.000   0.000   -0.703     -0.385     -2.084     0.000
C9    2.222   0.635   1.744   0.056   -0.081  -0.194  -2.350     3.045      8.279      0.992
C10   3.326   1.384   1.168   0.000   0.000   0.000   1.681      0.045      -1.644     0.000
C11   2.532   1.147   -0.134  0.000   0.000   0.000   0.249      0.641      -1.643     0.000
C12   -0.558  0.377   -0.928  0.000   0.000   0.000   -0.066     -0.031     0.044      0.000
O13   -0.080  0.879   -1.916  0.000   0.000   0.000   0.030      0.020      -0.025     0.000
H14   -0.992  -3.944  -2.654  0.000   0.000   0.000   0.000      -0.004     0.000      0.000
H15   -3.685  -0.773  -1.905  0.000   0.000   0.000   -0.001     0.001      -0.002     0.000
H16   -2.435  0.012   -2.865  0.000   0.000   0.000   0.001      0.009      -0.012     0.000
H17   -2.552  0.978   -0.621  0.000   0.000   0.000   0.007      -0.013     -0.002     0.000
H18   -1.884  -1.827  0.328   0.000   0.000   0.000   0.001      0.001      0.000      0.000
H19   -3.045  -0.707  1.042   0.000   0.000   0.000   0.011      0.001      -0.002     0.000
H20   -1.223  0.779   1.786   0.000   0.000   0.000   -0.003     0.002      0.010      0.000
H21   -0.634  -0.829  2.196   0.000   0.000   0.000   -0.004     -0.005     0.020      0.000
H22   0.667   -0.949  0.144   0.000   0.000   0.000   -0.008     0.037      -0.003     0.000
H23   0.801   2.010   0.851   0.000   0.000   0.000   0.184      -0.085     0.313      0.000
H24   2.326   -0.360  2.029   0.000   0.000   0.000   0.409      -1.941     -0.378     0.000
H25   1.886   1.118   2.909   0.000   0.000   0.000   0.810      -1.358     -2.688     0.000
H26   3.391   2.446   1.401   0.000   0.000   0.000   -0.269     -0.148     0.242      0.000
H27   4.316   0.941   1.254   0.000   0.000   0.000   0.066      0.080      -0.136     0.000
H28   2.551   1.907   -0.909  0.000   0.000   0.000   0.029      0.031      -0.146     0.000
H29   2.783   0.183   -0.580  0.000   0.000   0.000   -0.013     0.036      0.029      0.000

Sum of the work: 0.992 eV. Energy above the relaxed shape: 1.124 eV

CC(=O)N/C=C/c1cccc(CO)c1:

atom  x (Å)   y (Å)   z (Å)   dx (Å)  dy (Å)  dz (Å)  Fx (eV/Å)  Fy (eV/Å)  Fz (eV/Å)  work (eV)
C1    -3.754  1.628   3.667   0.000   0.000   0.000   0.100      0.719      -0.703     0.000
C2    -2.966  1.918   2.350   -0.007  0.081   -0.054  0.657      -9.500     6.593      0.565
O3    -3.049  2.846   1.735   0.000   0.000   0.000   -0.567     7.594      -5.197     0.000
N4    -2.114  0.808   2.066   0.000   0.000   0.000   -0.172     1.215      -0.724     0.000
C5    -1.300  0.854   0.940   0.000   0.000   0.000   -0.016     -0.256     0.234      0.000
C6    -0.453  -0.127  0.604   0.000   0.000   0.000   0.073      0.028      -0.128     0.000
C7    0.419   -0.129  -0.571  0.000   0.000   0.000   -0.010     -0.013     0.034      0.000
C8    0.492   0.944   -1.471  0.000   0.000   0.000   0.000      0.010      -0.018     0.000
C9    1.336   0.887   -2.567  0.000   0.000   0.000   0.012      0.009      -0.007     0.000
C10   2.130   -0.238  -2.790  0.000   0.000   0.000   0.000      -0.025     0.009      0.000
C11   2.069   -1.315  -1.913  0.000   0.000   0.000   0.024      0.006      -0.021     0.000
C12   2.906   -2.545  -2.143  0.000   0.000   0.000   -0.023     0.007      -0.009     0.000
O13   3.591   -2.977  -0.976  0.000   0.000   0.000   0.002      -0.003     -0.008     0.000
C14   1.217   -1.248  -0.811  0.000   0.000   0.000   0.007      -0.030     0.006      0.000
H15   -4.803  1.811   3.447   0.000   0.000   0.000   -0.071     -0.008     0.094      0.000
H16   -3.641  0.631   4.087   0.000   0.000   0.000   0.143      0.026      -0.225     0.000
H17   -3.434  2.364   4.402   0.000   0.000   0.000   -0.033     0.001      0.048      0.000
H18   -2.075  0.000   2.661   0.000   0.000   0.000   -0.167     0.201      0.069      0.000
H19   -1.429  1.763   0.371   0.000   0.000   0.000   0.042      -0.010     -0.046     0.000
H20   -0.394  -1.006  1.238   0.000   0.000   0.000   -0.009     0.009      -0.004     0.000
H21   -0.108  1.829   -1.314  0.000   0.000   0.000   -0.001     0.002      0.002      0.000
H22   1.387   1.725   -3.248  0.000   0.000   0.000   -0.007     -0.008     0.009      0.000
H23   2.795   -0.274  -3.642  0.000   0.000   0.000   0.011      0.000      -0.016     0.000
H24   2.273   -3.385  -2.428  0.000   0.000   0.000   0.009      0.008      0.002      0.000
H25   3.604   -2.363  -2.965  0.000   0.000   0.000   -0.001     -0.004     0.011      0.000
H26   4.110   -2.238  -0.654  0.000   0.000   0.000   0.001      0.006      0.005      0.000
H27   1.183   -2.086  -0.125  0.000   0.000   0.000   -0.002     0.019      -0.011     0.000

Sum of the work: 0.565 eV. Energy above the relaxed shape: 0.522 eV